# Calculated reaction enthalpies from bond strengths (isolated molecules, 298.15 K, bond dissociation enthalpies in kJ/mol, machine-learned potential, ±3 kJ/mol)

O=C(O)CCCc1ccc([N+](=O)[O-])cc1 + Cl (hydrogen chloride) → O=C(O)CC(Cl)Cc1ccc([N+](=O)[O-])cc1 + [H][H] (hydrogen): ΔH 60 kJ/mol
  broken: C-H in O=C(O)CCCc1ccc([N+](=O)[O-])cc1 417, Cl-H in Cl (hydrogen chloride) 431
  formed: C-Cl in O=C(O)CC(Cl)Cc1ccc([N+](=O)[O-])cc1 353, H-H in [H][H] (hydrogen) 435